## Calculated effects of one substituent (gas phase, 298.15 K, ±0.5 kcal/mol)

### Bond dissociation enthalpy

| substituent | molecule | product | bond dissociation enthalpy (kcal/mol) |
| --- | --- | --- | --- |
| methyl | CCC(N)CO | [CH2]C + N[CH]CO | 83.6 |
| carbamoyl | NC(=O)CC(N)CO | [CH2]C(N)=O + N[CH]CO | 82.6 |
| cyano | N#CCC(N)CO | [CH2]C#N + N[CH]CO | 78.5 |
| formyl | NC(CO)CC=O | N[CH]CO + [CH2]C=O | 78.0 |
| aminomethyl | NCCC(N)CO | [CH2]CN + N[CH]CO | 85.0 |

### Hydrolysis of the C(=O)-N bond with O

| substituent | molecule | product | reaction enthalpy (kcal/mol) |
| --- | --- | --- | --- |
| hydroxy | CSCOC(=O)NCO | CSCOC(=O)O + NCO | 9.5 |
| carboxy | CSCOC(=O)NCC(=O)O | CSCOC(=O)O + NCC(=O)O | 8.2 |
| dimethylamino | CSCOC(=O)NCN(C)C | CN(C)CN + CSCOC(=O)O | 10.3 |
| methoxycarbonyl | COC(=O)CNC(=O)OCSC | COC(=O)CN + CSCOC(=O)O | 8.5 |
| vinyl | C=CCNC(=O)OCSC | C=CCN + CSCOC(=O)O | 9.5 |

### Proton affinity

| substituent | molecule | product | proton affinity (kcal/mol) |
| --- | --- | --- | --- |
| mercapto | NC(=O)c1ccncc1S | NC(=O)c1cc[nH+]cc1S | 219.8 |
| chloro | NC(=O)c1ccncc1Cl | NC(=O)c1cc[nH+]cc1Cl | 214.9 |
| isopropyl | CC(C)c1cnccc1C(N)=O | CC(C)c1c[nH+]ccc1C(N)=O | 225.0 |
| carboxy | NC(=O)c1ccncc1C(=O)O | NC(=O)c1cc[nH+]cc1C(=O)O | 216.1 |
| cyclopropyl | NC(=O)c1ccncc1C1CC1 | NC(=O)c1cc[nH+]cc1C1CC1 | 224.5 |